## Isomers, computed (gas phase, 298.15 K, ±0.9 kJ/mol)

### C8H15NO3S

isomer	ΔH relative to the lowest isomer listed (kJ/mol)
NS(=O)(=O)[C@]12CCCC[C@H]1CCO2	0.0
NS(=O)(=O)[C@]12CCCC[C@@H]1CCO2	21.9

### C4H7N3

isomer	ΔH relative to the lowest isomer listed (kJ/mol)
[N-]=[N+]=C/C=C/CN	0.0
[N-]=[N+]=C/C=C\CN	4.0

### C11H17NO4S2

isomer	ΔH relative to the lowest isomer listed (kJ/mol)
CN[C@H]1CC[C@H](S(=O)(=O)c2ccco2)[C@H](OC)S1	0.0
CN[C@H]1CC[C@H](S(=O)(=O)c2ccco2)[C@@H](OC)S1	4.9
CN[C@H]1CC[C@@H](S(=O)(=O)c2ccco2)[C@H](OC)S1	8.6

### C6H6FNO4

isomer	ΔH relative to the lowest isomer listed (kJ/mol)
COC(=O)[C@H]1C(=O)NC(=O)[C@@H]1F	0.0
COC(=O)[C@H]1C(=O)NC(=O)[C@H]1F	7.6